Bond dissociation enthalpies of CS(=O)(=O)CC=CC(=O)CC(=O)O, computed (gas phase, 298.15 K, from a machine-learned potential, ±2 kJ/mol)

bond: radicals formed | bond dissociation enthalpy (kJ/mol)
O-H: CS(=O)(=O)CC=CC(=O)CC([O])=O + hydrogen atom ([H]) | 472
C-O: CS(=O)(=O)CC=CC(=O)C[C]=O + hydroxyl radical ([OH]) | 459
C-H: CS(=O)(=O)CC=[C]C(=O)CC(=O)O + hydrogen atom ([H]) | 455
C-H: CS(=O)(=O)C[C]=CC(=O)CC(=O)O + hydrogen atom ([H]) | 449
C-C: [CH2]S(C)(=O)=O + [CH]=CC(=O)CC(=O)O | 443
C-H: [CH2]S(=O)(=O)CC=CC(=O)CC(=O)O + hydrogen atom ([H]) | 441
C-C: [CH]=CCS(C)(=O)=O + O=[C]CC(=O)O | 412
C-H: CS(=O)(=O)CC=CC(=O)[CH]C(=O)O + hydrogen atom ([H]) | 390
C-H: CS(=O)(=O)[CH]C=CC(=O)CC(=O)O + hydrogen atom ([H]) | 370
C-C: [CH2]C(=O)C=CCS(C)(=O)=O + O=[C]O | 358
C-C: CS(=O)(=O)CC=C[C]=O + [CH2]C(=O)O | 334
C-S: methyl radical ([CH3]) + O=C(O)CC(=O)C=CC[S](=O)=O | 312
C-S: C[S](=O)=O + [CH2]C=CC(=O)CC(=O)O | 232